Calculated conformers of CC(=O)/C=C/[C@@H](C=O)c1ccco1 (isolated molecules, atoms numbered as in the SMILES, hydrogens last, machine-learned potential, ±0.4 kJ/mol):

conformer: shape, energy above the lowest (kJ/mol)
1: C1-C2-C4-C5 -1°; C4-C5-C6-C7 -138°; C5-C6-C7-O8 -10°; C5-C6-C9-C10 110°, 0.0
2: C1-C2-C4-C5 -1°; C4-C5-C6-C7 -130°; C5-C6-C7-O8 1°; C5-C6-C9-C10 -85°, 1.1
3: C1-C2-C4-C5 -1°; C4-C5-C6-C7 127°; C5-C6-C7-O8 10°; C5-C6-C9-C10 -90°, 1.3
4: C1-C2-C4-C5 1°; C4-C5-C6-C7 126°; C5-C6-C7-O8 -2°; C5-C6-C9-C10 -7°, 2.7